**Computed bond lengths and angles of C[Si](C)(C)[C@@H](N[N+](=O)[O-])C(=O)O (isolated molecules, atoms numbered as in the SMILES, hydrogens last)**

bond,length (Å)
C1-Si2,1.859
Si2-C3,1.859
Si2-C4,1.864
Si2-C5,1.922
C5-N6,1.446
N6-N7,1.405
N7=O8,1.215
N7-O9,1.215
C5-C10,1.502
C10=O11,1.204
C10-O12,1.344

angle,value (degrees)
C1-Si2-C3,111.6
C1-Si2-C4,111.1
C1-Si2-C5,108.5
C3-Si2-C4,111.6
C3-Si2-C5,106.6
C4-Si2-C5,107.1
Si2-C5-N6,107.3
Si2-C5-C10,112.4
N6-C5-C10,111.6
C5-N6-N7,115.4
N6-N7-O8,115.5
N6-N7-O9,117.2
O8-N7-O9,127.2
C5-C10-O11,124.3